Calculated positions (Å), relaxed positions (Å), forces (eV/Å, ±0.009) and work on the way back, half of force times distance (eV), distorted molecules. Atoms in the order of the SMILES, hydrogens last

CN(C)C/C(CF)=N/O

{"atoms": ["C", "N", "C", "C", "C", "C", "F", "N", "O", "H", "H", "H", "H", "H", "H", "H", "H", "H", "H", "H"],
 "positions": [[-0.006, -1.641, -1.86], [-0.005, -0.939, -0.6], [0.915, -1.596, 0.348], [0.317, 0.435, -0.729], [-0.131, 1.217, 0.487], [-1.616, 1.264, 0.849], [-2.346, 1.194, -0.324], [0.787, 1.711, 1.243], [0.24, 2.319, 2.377], [-0.205, -2.671, -1.718], [1.01, -1.559, -2.344], [-0.751, -1.194, -2.549], [0.881, -1.09, 1.352], [1.91, -1.607, -0.01], [0.64, -2.641, 0.493], [1.357, 0.63, -0.864], [-0.294, 0.82, -1.604], [-1.873, 0.394, 1.449], [-1.829, 2.196, 1.359], [1.042, 2.682, 2.757]],
 "relaxed_positions": [[0.013, -1.629, -1.867], [-0.021, -0.961, -0.578], [0.899, -1.602, 0.346], [0.295, 0.453, -0.729], [-0.136, 1.204, 0.492], [-1.598, 1.271, 0.823], [-2.34, 1.219, -0.344], [0.781, 1.702, 1.229], [0.24, 2.323, 2.37], [-0.246, -2.678, -1.736], [1.008, -1.578, -2.337], [-0.714, -1.174, -2.535], [0.874, -1.099, 1.311], [1.936, -1.581, -0.021], [0.602, -2.64, 0.489], [1.366, 0.631, -0.898], [-0.26, 0.832, -1.586], [-1.883, 0.422, 1.443], [-1.834, 2.198, 1.339], [1.022, 2.686, 2.79]],
 "forces": [[0.919, 1.469, -1.015], [-0.017, -1.518, 1.27], [-1.578, 0.281, 1.032], [-1.978, 1.576, -0.714], [-0.051, -0.235, 0.531], [1.02, -0.157, -0.609], [-0.152, 0.112, 0.052], [-0.568, -0.464, -0.866], [0.272, 0.176, 0.161], [-0.347, -0.931, 0.195], [-0.683, -0.124, 0.101], [0.4, -0.309, 0.436], [0.051, -0.411, -1.057], [1.408, 0.253, -0.461], [-0.264, 0.109, -0.023], [1.055, 0.199, -0.381], [0.932, -0.238, 0.849], [-0.041, 0.086, 0.139], [-0.207, -0.007, 0.072], [-0.168, 0.131, 0.287]],
 "work": [[0.021], [0.031], [0.011], [0.036], [0.003], [0.017], [0.0], [0.01], [0.0], [0.009], [0.002], [0.007], [0.023], [0.024], [0.005], [0.011], [0.022], [0.001], [0.0], [0.007]]}

Sum of the work: 0.240 eV. Energy above the relaxed shape: 0.243 eV

OOc1cccc(CBr)c1

{"atoms": ["O", "O", "C", "C", "C", "C", "C", "C", "Br", "C", "H", "H", "H", "H", "H", "H", "H"],
 "positions": [[-2.012, 0.581, -2.615], [-2.316, 0.673, -1.282], [-1.279, 0.508, -0.413], [-1.543, 0.65, 0.897], [-0.649, 0.458, 1.826], [0.7, 0.041, 1.551], [1.032, -0.195, 0.228], [2.361, -0.699, -0.197], [2.361, -2.616, -0.308], [0.001, 0.101, -0.761], [-2.454, -0.265, -2.659], [-2.646, 1.141, 1.194], [-0.638, 0.795, 2.855], [1.485, -0.117, 2.168], [3.044, -0.447, 0.537], [2.577, -0.302, -1.069], [0.221, -0.108, -1.825]],
 "relaxed_positions": [[-1.911, 0.399, -2.633], [-2.31, 0.701, -1.282], [-1.271, 0.466, -0.412], [-1.577, 0.734, 0.921], [-0.603, 0.54, 1.886], [0.665, 0.085, 1.529], [0.956, -0.173, 0.196], [2.307, -0.66, -0.199], [2.346, -2.618, -0.323], [-0.017, 0.019, -0.789], [-2.481, -0.36, -2.806], [-2.565, 1.088, 1.178], [-0.831, 0.746, 2.921], [1.422, -0.068, 2.285], [3.064, -0.408, 0.535], [2.604, -0.312, -1.182], [0.203, -0.177, -1.826]],
 "forces": [[0.619, -0.73, -1.307], [-1.026, 1.524, 3.235], [2.057, -1.274, -2.283], [-6.834, 2.981, 0.991], [5.534, -0.34, 3.655], [-2.66, 0.066, -3.58], [-2.658, 0.799, -1.068], [-2.673, -1.282, 3.061], [0.077, -0.469, -0.197], [1.335, -1.0, -0.757], [0.075, -0.535, -1.543], [3.016, -1.52, -0.788], [-1.407, -0.12, 0.1], [1.654, -0.222, 2.812], [1.593, 0.366, 1.216], [1.427, 1.48, -4.282], [-0.13, 0.278, 0.733]],
 "work": [[0.109], [0.018], [0.034], [0.253], [0.223], [0.087], [0.127], [0.044], [0.001], [0.04], [0.138], [0.169], [0.142], [0.107], [0.022], [0.254], [-0.009]]}

Sum of the work: 1.760 eV. Energy above the relaxed shape: 1.781 eV